**Computed reaction enthalpies from bond strengths (gas phase, 298.15 K, bond dissociation enthalpies in kJ/mol, machine-learned potential, ±2 kJ/mol)**

NCCNC(=O)c1cccc(Br)c1 + Cl (hydrogen chloride) -> NCCCl + NC(=O)c1cccc(Br)c1; broken C-N in NCCNC(=O)c1cccc(Br)c1 407.8, Cl-H in Cl (hydrogen chloride) 431.1; formed C-Cl in NCCCl 359.6, N-H in NC(=O)c1cccc(Br)c1 463.4; ΔH 838.9 - 823.0 = 15.9 kJ/mol